## Acidities of CC(=O)C(C)Br (calculated, gas phase, 298.15 K, ±0.018 eV)

ion formed: atom; deprotonation enthalpy (eV)
[CH2-]C(=O)C(C)Br: C; 15.538
CC(=O)[C-](C)Br: C; 15.553